Geometry (computed, gas phase, Å, at the energy minimum):

20
C9H8ClFS
H -2.8127 -0.0096 1.3531
F -0.7390 2.5407 1.1855
C -1.4147 0.0109 -0.2347
C -0.0177 -0.4030 -0.4576
C 1.6239 -1.6086 -1.7728
Cl 4.2585 -1.6413 -1.1922
C 2.3248 -0.3472 0.1695
H 1.8764 -2.2503 -2.6035
H 0.7856 0.6741 1.2287
C 1.0057 0.0196 0.3994
H 3.1150 -0.0041 0.8202
H -2.3714 2.1764 2.2921
C -1.9790 1.9248 1.3082
S -2.5201 0.0519 -1.4359
H -0.4710 -1.5505 -2.2097
H -2.6285 2.3254 0.5321
C -1.8319 0.4250 1.1607
H -1.1415 0.0498 1.9148
C 0.3151 -1.2196 -1.5463
C 2.6224 -1.1644 -0.9117

Structure: FCCC(=S)c1ccc(Cl)cc1

25
C10H13NO
H -0.1611 2.9286 1.8999
H 0.3369 -3.0181 -4.2760
H 0.2642 -0.7295 1.2124
H 0.8996 0.8076 4.4794
N 1.2430 3.6324 4.6259
C -1.1299 -2.3361 -2.9282
H -1.9743 -2.6133 -2.3062
O -0.6441 0.9508 0.4154
H 1.3504 0.4531 0.4548
H -1.7609 1.0190 -1.2542
H 0.0947 -0.7357 -3.5937
H 1.5576 2.7853 1.6154
C -0.5120 -3.2675 -3.6525
C -0.9199 0.4862 -0.8314
C 0.7191 0.3226 3.5306
C 0.7602 2.5151 2.3110
C -0.7188 -0.8933 -2.8820
C -0.2895 -0.4796 -1.5027
H 0.6083 -0.7523 3.5257
H -1.5519 -0.2616 -3.1995
H -0.8378 -4.2972 -3.6447
H 0.5425 -1.0167 -1.0676
C 1.0302 3.1495 3.5976
C 0.4532 0.3372 1.0746
C 0.6404 1.0135 2.3958

Structure: C=CC/C=C/OCC(=C)CC#N

29
C7H14BNO4S2
H -0.1326 -1.6496 -0.9997
C -1.1242 0.3264 -1.0757
O -0.1238 0.4210 -3.3785
O 1.8947 0.6101 -1.2290
H 3.2724 0.1959 2.7895
H 0.6504 2.6439 0.8635
H 1.2990 3.7331 2.1021
H -1.9574 -0.0743 0.9269
O -2.4640 0.1686 -3.2492
H -0.8623 1.3075 -0.6921
O 2.7015 -0.1685 2.1082
C 2.9055 0.5948 0.9353
C 1.3096 2.7135 1.7255
H -2.8662 -2.5511 1.7411
C 1.7966 0.2733 -0.0582
S 3.0145 2.3665 1.2541
N 0.7272 -0.3647 0.4612
H -3.3382 -3.8010 0.5799
H -1.6357 -3.3249 0.7094
H 0.6575 0.4857 -2.8087
H 0.8127 -0.7272 1.3962
H 0.9797 2.0387 2.5110
C -0.3322 -0.7636 -0.4082
H -2.3746 0.1667 -4.2051
S -2.9703 -1.7474 -0.5338
H 3.8511 0.3459 0.4503
C -2.6628 -2.9673 0.7564
B -1.2558 0.2902 -2.6398
C -1.7725 -0.5419 -0.0328

Structure: CS[C@H]1[C@H](NC(=O)[C@H](O)SC)[C@H]1B(O)O

29
C7H14BNO4S2
C -4.3333 0.8655 -0.8578
O -2.3871 -0.8281 -2.9360
O 2.7033 1.6371 1.8061
H 3.7370 1.0820 0.0867
H 3.3038 -2.2940 3.1046
H 0.6993 1.0616 1.5447
H -3.9800 0.5858 -1.8462
C 2.7941 -1.5285 2.5252
B -1.2009 -0.7197 -2.2744
C 1.8512 0.1168 0.1708
H -1.6277 1.8765 0.2768
H 3.4433 1.7663 2.4048
C -0.5315 -0.0291 0.1703
C 3.0954 0.6589 0.8621
H -0.2978 1.2051 -1.5809
S -3.2981 0.0986 0.4016
O 1.9472 -0.6127 -0.8073
H 2.0840 -2.0046 1.8529
H 2.2833 -0.8499 3.2032
H -5.3408 0.4846 -0.7073
S 4.0725 -0.6702 1.5880
H -2.3628 -1.5553 -3.5625
N 0.6798 0.4878 0.7187
H -4.3431 1.9469 -0.7409
H 0.5984 -1.3849 -2.0326
H -0.7276 -1.0657 0.4182
C -0.9342 0.4057 -1.2123
C -1.7392 0.8377 -0.0084
O -0.1885 -1.5743 -2.5680

Structure: CS[C@H]1[C@H](NC(=O)[C@@H](O)SC)[C@H]1B(O)O

29
C7H14BNO4S2
C 2.4411 0.7479 1.3293
C -3.1665 -1.2042 -3.4237
S -1.4753 -0.6008 -3.5743
O 2.7089 1.7151 2.2873
B -2.1276 0.2136 0.5049
H 0.0390 1.3707 -2.1106
H -2.2771 1.2614 -1.4893
H 3.9074 -0.3134 3.5248
N 0.8305 0.3085 -0.4521
O -2.9329 -0.8707 0.6869
H 4.5307 -1.1540 2.0784
H -3.7599 -0.5170 -2.8247
C 1.2051 1.1468 0.5252
H -3.1803 -0.9675 1.6098
C -1.6609 0.5395 -0.9622
H -1.1504 1.6605 1.3539
C -0.2176 0.6130 -1.3829
C 3.7354 -1.1214 2.8201
O 0.6140 2.1830 0.8114
H 3.3032 0.6612 0.6634
S 2.1313 -0.9044 2.0303
O -1.8032 0.9821 1.5724
H 1.9371 2.3023 2.2858
H 1.3809 -0.5240 -0.5889
C -1.0694 -0.5261 -1.8514
H 3.7004 -2.0685 3.3522
H -3.5777 -1.2588 -4.4286
H -0.8821 -1.4813 -1.3741
H -3.1842 -2.1935 -2.9734

Structure: CS[C@H]1[C@H](NC(=O)[C@@H](O)SC)[C@@H]1B(O)O